# Calculated reaction enthalpies from bond strengths (gas phase, 298.15 K, bond dissociation enthalpies in kJ/mol, ±2 kJ/mol)

CC(CN(C)C)OC(=O)CS(C)(=O)=O + Br (hydrogen bromide) → CS(=O)(=O)CC(=O)Br + CC(O)CN(C)C; broken C-O in CC(CN(C)C)OC(=O)CS(C)(=O)=O 423.7, Br-H in Br (hydrogen bromide) 364.7; formed C-Br in CS(=O)(=O)CC(=O)Br 283.1, O-H in CC(O)CN(C)C 442.2; ΔH 788.4 - 725.3 = 63.1 kJ/mol

C#Cc1coc(N)n1 + OO (hydrogen peroxide) → C#CO (hydroxyacetylene) + Nc1nc(O)co1; broken C-C in C#Cc1coc(N)n1 606.5, O-O in OO (hydrogen peroxide) 209.5; formed C-O in C#CO (hydroxyacetylene) 512.3, C-O in Nc1nc(O)co1 493.3; ΔH 816.0 - 1005.6 = -189.6 kJ/mol

COC(=O)c1cnc(N)cn1 + OO (hydrogen peroxide) → Nc1cnc(C(=O)O)cn1 + COO (methyl hydroperoxide); broken C-O in COC(=O)c1cnc(N)cn1 418.0, O-O in OO (hydrogen peroxide) 209.5; formed C-O in Nc1cnc(C(=O)O)cn1 465.1, O-O in COO (methyl hydroperoxide) 184.3; ΔH 627.5 - 649.4 = -21.9 kJ/mol